Calculated isomers of C15H18FNO2S (gas phase, 298.15 K, machine-learned potential, ±0.9 kcal/mol)

isomer,relative enthalpy (kcal/mol)
O=C(O[C@@H]1CCc2ccccc2SC1)[C@H]1CC[C@@H](F)N1,0.0
CSc1c(CN)cc(F)cc1C(=O)[C@@H]1CC[C@H](C=O)C1,26.3